## Computed conformers of C=C[C@@H](CN)S/C=C/[C@@H]1CO1 (isolated molecules, atoms numbered as in the SMILES, hydrogens last, from a machine-learned potential, ±0.1 kcal/mol)

conformer	shape	ΔE (kcal/mol)
1	C1-C2-C3-C4 -9°; C2-C3-C4-N5 -171°; C3-C4-N5-H18 -180°; C2-C3-S6-C7 -64°; C3-S6-C7-C8 -152°	0.00
2	C1-C2-C3-C4 123°; C2-C3-C4-N5 -64°; C3-C4-N5-H18 55°; C2-C3-S6-C7 65°; C3-S6-C7-C8 -151°	0.46
3	C1-C2-C3-C4 125°; C2-C3-C4-N5 -176°; C3-C4-N5-H18 61°; C2-C3-S6-C7 65°; C3-S6-C7-C8 154°	0.66
4	C1-C2-C3-C4 122°; C2-C3-C4-N5 59°; C3-C4-N5-H18 -62°; C2-C3-S6-C7 61°; C3-S6-C7-C8 163°	1.31
5	C1-C2-C3-C4 112°; C2-C3-C4-N5 -64°; C3-C4-N5-H18 -177°; C2-C3-S6-C7 -56°; C3-S6-C7-C8 150°	2.13